**Geometry, calculated (gas phase, Å, at the energy minimum)**

17
C4H7FO4S
C 0.491 0.900 0.854
O 1.163 -2.078 0.412
O -0.528 2.874 -0.073
H 0.944 4.025 1.238
C -0.086 0.125 -0.300
F 0.712 0.254 -1.413
H -0.799 -3.435 -1.136
H 0.008 -2.191 -2.135
H -1.093 0.455 -0.552
O -1.191 -1.723 1.134
H -1.699 -1.968 -1.612
S -0.165 -1.622 0.138
C -0.724 -2.372 -1.354
H -0.023 0.620 1.776
C 0.297 2.379 0.647
H 1.545 0.663 0.978
O 1.149 3.094 1.398

Structure: CS(=O)(=O)[C@H](F)CC(=O)O

21
C6H11FO2S
C -2.808 -0.175 1.399
C 0.647 0.299 -0.182
C 3.060 0.209 -1.580
O 1.369 -1.780 -1.544
H -2.545 -0.166 -0.805
F 1.219 1.406 0.412
O 2.652 -1.261 0.523
H -0.624 -1.324 0.306
H 2.531 0.606 -2.441
H -2.827 -1.255 1.429
H 0.236 -0.631 1.680
C -1.506 0.479 1.045
H -3.442 0.311 2.123
H 3.876 -0.436 -1.900
C -0.307 -0.386 0.766
H 3.427 1.000 -0.933
S 1.972 -0.827 -0.658
H 0.157 0.620 -1.103
C -2.637 0.481 0.055
H -1.291 1.420 1.533
H -3.158 1.408 -0.126

Structure: CS(=O)(=O)[C@H](F)CC1CC1